Computed bond dissociation enthalpies (isolated molecules, 298.15 K, some bonds left out, machine-learned potential, ±0.02 eV):

**(4-chlorophenyl)cyclopropane, Clc1ccc(C2CC2)cc1**

| bond | radicals formed | bond dissociation enthalpy (eV) |
| --- | --- | --- |
| C-H | Clc1ccc([C]2CC2)cc1 + hydrogen atom, [H] | 4.222 |
| C-Cl | chlorine atom, [Cl] + [c]1ccc(C2CC2)cc1 | 4.223 |
| C-H | Clc1ccc(C2[CH]C2)cc1 + hydrogen atom, [H] | 4.695 |
| C-H | Clc1c[c]c(C2CC2)cc1 + hydrogen atom, [H] | 4.868 |
| C-C | Clc1cc[c]cc1 + [CH]1CC1 | 4.910 |
| C-H | Clc1[c]cc(C2CC2)cc1 + hydrogen atom, [H] | 4.954 |

**Clc1ccc(C2CC2Oc2ccccc2)cc1**

| bond | radicals formed | bond dissociation enthalpy (eV) |
| --- | --- | --- |
| C-O | Clc1ccc(C2[CH]C2)cc1 + phenoxy radical, [O]c1ccccc1 | 3.307 |
| C-Cl | chlorine atom, [Cl] + [c]1ccc(C2CC2Oc2ccccc2)cc1 | 4.217 |
| C-H | Clc1ccc([C]2CC2Oc2ccccc2)cc1 + hydrogen atom, [H] | 4.301 |
| C-H | Clc1ccc(C2C[C]2Oc2ccccc2)cc1 + hydrogen atom, [H] | 4.498 |
| C-H | Clc1ccc(C2[CH]C2Oc2ccccc2)cc1 + hydrogen atom, [H] | 4.760 |
| C-H | Clc1c[c]c(C2CC2Oc2ccccc2)cc1 + hydrogen atom, [H] | 4.869 |
| C-H | Clc1ccc(C2CC2Oc2c[c]ccc2)cc1 + hydrogen atom, [H] | 4.884 |
| C-H | Clc1ccc(C2CC2Oc2[c]cccc2)cc1 + hydrogen atom, [H] | 4.920 |
| C-H | Clc1ccc(C2CC2Oc2cc[c]cc2)cc1 + hydrogen atom, [H] | 4.928 |
| C-H | Clc1[c]cc(C2CC2Oc2ccccc2)cc1 + hydrogen atom, [H] | 4.960 |
| C-C | Clc1cc[c]cc1 + [CH]1CC1Oc1ccccc1 | 4.961 |

**FC(F)(F)OC1CC1Br**

| bond | radicals formed | bond dissociation enthalpy (eV) |
| --- | --- | --- |
| C-Br | FC(F)(F)OC1[CH]C1 + bromine atom, [Br] | 3.323 |
| C-O | F[C](F)F + [O]C1CC1Br | 3.973 |
| C-O | [O]C(F)(F)F + BrC1[CH]C1 | 4.522 |
| C-H | FC(F)(F)OC1C[C]1Br + hydrogen atom, [H] | 4.624 |
| C-H | FC(F)(F)O[C]1CC1Br + hydrogen atom, [H] | 4.663 |
| C-H | FC(F)(F)OC1[CH]C1Br + hydrogen atom, [H] | 4.732 |
| C-F | fluorine atom, [F] + F[C](F)OC1CC1Br | 5.563 |